Conformers (computed, isolated molecules, atoms numbered as in the SMILES, hydrogens last, ±0.004 eV)

CC(=O)C[C@@H]1COC(=O)[C@@H]1P(C)C:

conformer: shape | energy above the lowest (eV)
1: C1-C2-C4-C5 -164°; C2-C4-C5-C6 178°; C8-C10-P11-C12 -33° | 0.000
2: C1-C2-C4-C5 -179°; C2-C4-C5-C6 -67°; C8-C10-P11-C12 66° | 0.044
3: C1-C2-C4-C5 176°; C2-C4-C5-C6 -71°; C8-C10-P11-C12 -33° | 0.069
4: C1-C2-C4-C5 -179°; C2-C4-C5-C6 -171°; C8-C10-P11-C12 157° | 0.082

CC(=O)C[C@@H]1COC(=O)[C@H]1P(C)C:

1: C1-C2-C4-C5 -170°; C2-C4-C5-C6 -178°; C8-C10-P11-C12 -67° | 0.000
2: C1-C2-C4-C5 -179°; C2-C4-C5-C6 -69°; C8-C10-P11-C12 41° | 0.008
3: C1-C2-C4-C5 -174°; C2-C4-C5-C6 -66°; C8-C10-P11-C12 38° | 0.009
4: C1-C2-C4-C5 179°; C2-C4-C5-C6 -71°; C8-C10-P11-C12 -68° | 0.019
5: C1-C2-C4-C5 -177°; C2-C4-C5-C6 -179°; C8-C10-P11-C12 31° | 0.043

O=C(O)c1ncnc2cccnc12:

1: O1-C2-O3-H14 180°; O1-C2-C4-N5 0°; hydrogen bond O3-H···N12 1.74 Å | 0.000
2: O1-C2-O3-H14 -1°; O1-C2-C4-N5 -86° | 0.098
3: O1-C2-O3-H14 180°; O1-C2-C4-N5 -179°; hydrogen bond O3-H···N5 1.93 Å | 0.103